## Vibrations (calculated, isolated molecules, harmonic)

### C=C(C)C(Cl)Cl, C4H6Cl2

Harmonic vibrations (cm^-1): 64, 163, 189, 231, 268, 392, 484, 512, 689, 739, 810, 864, 933, 1000, 1040, 1076, 1238, 1269, 1326, 1417, 1459, 1486, 1504, 1701, 3049, 3117, 3143, 3150, 3154, 3242
Zero-point energy: 237.5 kJ/mol
Entropy at 298.15 K (vibrations below 60 cm^-1 counted as 60): 355.6 J/(mol K)
Rotational constants (GHz): 2.457, 1.948, 1.432

### C=CCC(Cl)Cl, C4H6Cl2

Harmonic vibrations (cm^-1): 76, 98, 200, 260, 351, 361, 462, 624, 696, 800, 924, 949, 961, 1025, 1068, 1139, 1235, 1247, 1304, 1324, 1357, 1459, 1480, 1693, 3051, 3104, 3144, 3145, 3174, 3240
Zero-point energy: 239.0 kJ/mol
Entropy at 298.15 K (vibrations below 60 cm^-1 counted as 60): 355.5 J/(mol K)
Rotational constants (GHz): 3.213, 1.428, 1.036